Bond dissociation enthalpies (calculated, isolated molecules, 298.15 K, from a machine-learned potential, ±2 kJ/mol)

**C#Cc1ncc(N(C)C)cn1**

bond	radicals formed	bond dissociation enthalpy (kJ/mol)
C-C	[C]#C + CN(C)c1cn[c]nc1	563
C-N	C#Cc1nc[c]cn1 + C[N]C	406
C-N	C#Cc1ncc([N]C)cn1 + methyl radical, [CH3]	296
C-H	[C]#Cc1ncc(N(C)C)cn1 + hydrogen atom, [H]	550
C-H	C#Cc1n[c]c(N(C)C)cn1 + hydrogen atom, [H]	435
C-H	C#Cc1ncc(N([CH2])C)cn1 + hydrogen atom, [H]	380

**CC(CC1CC1)CN(C)C**

bond	radicals formed	bond dissociation enthalpy (kJ/mol)
C-C	methyl radical, [CH3] + CN(C)C[CH]CC1CC1	367
C-C	C[CH]CN(C)C + [CH2]C1CC1	355
C-C	[CH2]C(C)CN(C)C + [CH]1CC1	412
C-C	C[CH]CC1CC1 + [CH2]N(C)C	334
C-N	[CH2]C(C)CC1CC1 + C[N]C	334
C-N	C[N]CC(C)CC1CC1 + methyl radical, [CH3]	324
C-H	[CH2]C(CC1CC1)CN(C)C + hydrogen atom, [H]	426
C-H	C[C](CC1CC1)CN(C)C + hydrogen atom, [H]	401
C-H	CC([CH]C1CC1)CN(C)C + hydrogen atom, [H]	407
C-H	CC(C[C]1CC1)CN(C)C + hydrogen atom, [H]	441
C-H	CC(CC1[CH]C1)CN(C)C + hydrogen atom, [H]	454
C-H	CC([CH]N(C)C)CC1CC1 + hydrogen atom, [H]	386
C-H	[CH2]N(C)CC(C)CC1CC1 + hydrogen atom, [H]	388

**C=CC(OC(=O)CS)c1ccco1**

bond	radicals formed	bond dissociation enthalpy (kJ/mol)
C-C	vinyl radical, [CH]=C + O=C(CS)O[CH]c1ccco1	362
C-O	C=C[CH]c1ccco1 + [O]C(=O)CS	266
C-O	C=CC([O])c1ccco1 + O=[C]CS	419
C-C	C=CC(O[C]=O)c1ccco1 + [CH2]S	354
C-S	[CH2]C(=O)OC(C=C)c1ccco1 + sulfanyl radical, [SH]	289
C-C	C=C[CH]OC(=O)CS + [c]1ccco1	396
C-H	[CH]=CC(OC(=O)CS)c1ccco1 + hydrogen atom, [H]	466
C-H	C=[C]C(OC(=O)CS)c1ccco1 + hydrogen atom, [H]	457
C-H	C=C[C](OC(=O)CS)c1ccco1 + hydrogen atom, [H]	323
C-H	C=CC(OC(=O)[CH]S)c1ccco1 + hydrogen atom, [H]	352
S-H	C=CC(OC(=O)C[S])c1ccco1 + hydrogen atom, [H]	367
C-H	C=CC(OC(=O)CS)c1[c]cco1 + hydrogen atom, [H]	503
C-H	C=CC(OC(=O)CS)c1c[c]co1 + hydrogen atom, [H]	503
C-H	C=CC(OC(=O)CS)c1cc[c]o1 + hydrogen atom, [H]	502

**NCc1c(O)ccc2noc(CCO)c12**

bond	radicals formed	bond dissociation enthalpy (kJ/mol)
C-N	amino radical, [NH2] + [CH2]c1c(O)ccc2noc(CCO)c12	306
C-C	[CH2]N + OCCc1onc2ccc(O)[c]c12	427
C-O	NCc1[c]ccc2noc(CCO)c12 + hydroxyl radical, [OH]	479
C-C	NCc1c(O)ccc2no[c]c12 + [CH2]CO	469
C-C	[CH2]c1onc2ccc(O)c(CN)c12 + [CH2]O	286
C-O	[CH2]Cc1onc2ccc(O)c(CN)c12 + hydroxyl radical, [OH]	399
N-H	[NH]Cc1c(O)ccc2noc(CCO)c12 + hydrogen atom, [H]	418
C-H	N[CH]c1c(O)ccc2noc(CCO)c12 + hydrogen atom, [H]	337
O-H	NCc1c([O])ccc2noc(CCO)c12 + hydrogen atom, [H]	340
C-H	NCc1c(O)[c]cc2noc(CCO)c12 + hydrogen atom, [H]	478
C-H	NCc1c(O)c[c]c2noc(CCO)c12 + hydrogen atom, [H]	478
C-H	NCc1c(O)ccc2noc([CH]CO)c12 + hydrogen atom, [H]	344
C-H	NCc1c(O)ccc2noc(C[CH]O)c12 + hydrogen atom, [H]	400
O-H	NCc1c(O)ccc2noc(CC[O])c12 + hydrogen atom, [H]	440